Enthalpies of isomers, computed (gas phase, 298.15 K)

**C8H7F3O2 (±1 kJ/mol)**

isomer: ΔH relative to the lowest isomer listed (kJ/mol)
C#CC[C@@H](O)/C=C/C(=O)C(F)(F)F: 0
C#CC[C@@H](O)/C=C\C(=O)C(F)(F)F: 6

**C10H10ClNO2 (±3 kJ/mol)**

NC(=O)/C=C(\O)Cc1ccc(Cl)cc1: 0
NC(=O)CC(=O)Cc1ccc(Cl)cc1: 9
O=C1OC[C@@H](c2ccncc2)[C@H]1CCl: 55
NCC(=O)/C=C(\O)c1ccc(Cl)cc1: 72
O=C(/C=C/c1ccncc1)OCCCl: 107
N#C[C@@](O)(CCO)c1ccc(Cl)cc1: 112
O=C(CCCl)C(=O)Cc1ccncc1: 113
O=C(/C=C/[C@@H](O)CCl)c1ccncc1: 152

**C6H12BrN (±0.8 kJ/mol)**

N[C@@H]1CCCC[C@H]1Br: 0
N[C@@H]1CCCC[C@@H]1Br: 3

**C12H16N2O (±3 kJ/mol)**

NC(=O)C1CCN(c2ccccc2)CC1: 0
c1ncc2c(n1)[C@@H]1CCOC[C@H]1CCC2: 58
Nc1ccc(CNC(=O)CC2CC2)cc1: 67
CC(=O)N/C=C\N(C)Cc1ccccc1: 74
CN(C)N1C[C@@H](c2ccccc2)CC1=O: 115
C=C[C@@H](N/C=C\OC)c1ccc(N)cc1: 212
c1ccc(/N=N/[C@@H]2CCCCOC2)cc1: 213
C=CO[C@@H](/C=C/c1ccncc1)N(C)C: 231